# Calculated isomers (gas phase, 298.15 K)

## C10H9ClN2 (±0.02 eV)

{"isomer": "NCc1ccc2ccc(Cl)cc2n1", "relative_enthalpy_ev": 0.000}
{"isomer": "NCc1ccc2ccc(Cl)nc2c1", "relative_enthalpy_ev": 0.001}
{"isomer": "Clc1c[nH]c(Cc2ccccc2)n1", "relative_enthalpy_ev": 0.135}
{"isomer": "Clc1nc(Cc2ccccc2)c[nH]1", "relative_enthalpy_ev": 0.246}
{"isomer": "Clc1cc(Cc2ccccc2)[nH]n1", "relative_enthalpy_ev": 0.692}
{"isomer": "NNc1cc(Cl)cc2ccccc12", "relative_enthalpy_ev": 0.827}
{"isomer": "NNc1cccc2cc(Cl)ccc12", "relative_enthalpy_ev": 0.846}

## C5H7ClO (±0.014 eV)

{"isomer": "C=CCC(=O)CCl", "relative_enthalpy_ev": 0.000}
{"isomer": "C=C(CCl)[C@@H]1CO1", "relative_enthalpy_ev": 0.999}
{"isomer": "Cl[C@@H]1C[C@H]1[C@H]1CO1", "relative_enthalpy_ev": 1.342}

## C10H9ClN2O2 (±0.011 eV)

{"isomer": "O=C1NC(=O)[C@@H](c2ccncc2)[C@@H]1CCl", "relative_enthalpy_ev": 0.000}
{"isomer": "O=C1NC(=O)[C@@H](c2ccncc2)[C@H]1CCl", "relative_enthalpy_ev": 0.077}

## C14H9F2N5 (±0.013 eV)

{"isomer": "FC(F)c1nc2ccccc2nc1/N=C/c1ccncn1", "relative_enthalpy_ev": 0.000}
{"isomer": "FC(F)c1nc2ccccc2nc1/N=C\\c1ccncn1", "relative_enthalpy_ev": 0.218}

## C10H13F2N3O3 (±0.012 eV)

{"isomer": "COC(=O)[C@@](N)(CO)/C(=C/c1c[nH]cn1)C(F)F", "relative_enthalpy_ev": 0.000}
{"isomer": "COC(=O)[C@@](N)(CO)/C(=C\\c1c[nH]cn1)C(F)F", "relative_enthalpy_ev": 0.153}

## C4H8O3S3 (±0.02 eV)

{"isomer": "C[S@@](=O)CSSCC(=O)O", "relative_enthalpy_ev": 0.000}
{"isomer": "CS(=O)(=O)CSC(=O)CS", "relative_enthalpy_ev": 0.159}
{"isomer": "CS(=O)(=O)CC(=O)SCS", "relative_enthalpy_ev": 0.179}
{"isomer": "C[S@@](=O)C(=S)CS(C)(=O)=O", "relative_enthalpy_ev": 1.511}

## C11H11NO2S (±0.011 eV)

{"isomer": "C=CCS/C=C/c1ccc([N+](=O)[O-])cc1", "relative_enthalpy_ev": 0.000}
{"isomer": "C=CCS/C=C\\c1ccc([N+](=O)[O-])cc1", "relative_enthalpy_ev": 0.018}

## C10H10N2O3 (±0.011 eV)

{"isomer": "C=CO[C@@H](/C=C/c1ccncc1)[N+](=O)[O-]", "relative_enthalpy_ev": 0.000}
{"isomer": "C=CO[C@@H](/C=C\\c1ccncc1)[N+](=O)[O-]", "relative_enthalpy_ev": 0.057}